## Calculated isomers (gas phase, 298.15 K)

### C6H10N2Si (±0.8 kJ/mol)

isomer: enthalpy above the lowest of these (kJ/mol)
C=C[C@H](C#N)N/C=C/[SiH3]: 0
C=C[C@H](C#N)N/C=C\[SiH3]: 9

### C16H21NO3 (±4 kJ/mol)

C=Cc1cccc(COC)c1C(=O)NC[C@H]1CCOC1: 168
O=C(O[C@H]1CCCC[C@@H]1CO)[C@@H]1Cc2cccnc2C1: 0
O=C(O)[C@H]1CO[C@@H]2CCN[C@H](CCc3ccccc3)[C@@H]21: 35

### C12H11F3O2 (±1.1 kJ/mol)

O[C@H](/C=C\[C@H]1CO1)c1ccc(C(F)(F)F)cc1: 3
O[C@H](/C=C/[C@@H]1CO1)c1ccc(C(F)(F)F)cc1: 1
O[C@H](/C=C/[C@H]1CO1)c1ccc(C(F)(F)F)cc1: 0
O[C@H](/C=C\[C@@H]1CO1)c1ccc(C(F)(F)F)cc1: 6

### C7H10O (±0.8 kJ/mol)

C=CC/C=C/CC=O: 0
C=CC/C=C\CC=O: 3

### C13H11NO2S (±1.1 kJ/mol)

C=C[C@H](S/C=C\C(=O)O)c1ccc(C#N)cc1: 0
C=C[C@H](S/C=C/C(=O)O)c1ccc(C#N)cc1: 1

### C4H2BrNO2 (±1.5 kJ/mol)

O=Cc1cc(Br)no1: 126
N#CCC(=O)C(=O)Br: 0
N#CC(=O)CC(=O)Br: 7

### C15H17N3O2S (±1.3 kJ/mol)

CC(=O)N/C=C\[C@H]1CS[C@@H](C#CN)c2cccc(NO)c21: 8
CC(=O)N/C=C\[C@H]1CS[C@H](C#CN)c2cccc(NO)c21: 0
CC(=O)N/C=C/[C@H]1CS[C@H](C#CN)c2cccc(NO)c21: 15
CC(=O)N/C=C/[C@H]1CS[C@@H](C#CN)c2cccc(NO)c21: 14

### C8H17N3O2 (±2 kJ/mol)

CC(=O)N(O)[C@H]1CNCC[C@@H]1CN: 226
CC(=O)NCNC(=O)[C@H](N)C(C)C: 0